A relaxed molecule: calculated positions (Å); atoms in the order of the SMILES, hydrogens last

atom x y z
C1 0.584 3.354 0.719
C2 1.499 2.386 0.748
C3 1.185 0.931 0.611
C4 1.787 0.326 -0.656
C5 1.442 -1.139 -0.821
C6 2.044 -1.769 -2.057
O7 -0.002 -1.189 -0.915
C8 -0.604 -2.275 -0.423
O9 -0.036 -3.253 -0.012
C10 -2.111 -2.100 -0.445
C11 -2.515 -0.956 0.371
C12 -2.795 -0.008 1.060
C13 -3.122 1.146 1.893
H14 0.858 4.396 0.807
H15 -0.466 3.123 0.602
H16 2.546 2.653 0.858
H17 0.103 0.789 0.598
H18 1.572 0.386 1.477
H19 1.431 0.875 -1.531
H20 2.876 0.420 -0.639
H21 1.729 -1.705 0.066
H22 1.737 -2.809 -2.141
H23 3.132 -1.732 -2.002
H24 1.723 -1.229 -2.948
H25 -2.424 -1.949 -1.479
H26 -2.556 -3.022 -0.077
H27 -3.776 1.834 1.359
H28 -3.627 0.834 2.805
H29 -2.216 1.683 2.172

Bonds of each atom but hydrogen, with their lengths:
C1: C2 1.332, H14 1.081, H15 1.081
C2: C1 1.332, C3 1.495, H16 1.086
C3: C2 1.495, C4 1.528, H17 1.091, H18 1.094
C4: C3 1.528, C5 1.514, H19 1.093, H20 1.093
C5: C4 1.514, C6 1.512, O7 1.448, H21 1.091
C6: C5 1.512, H22 1.088, H23 1.090, H24 1.090
O7: C5 1.448, C8 1.336
C8: O7 1.336, O9 1.203, C10 1.517
O9: C8 1.203
C10: C8 1.517, C11 1.462, H25 1.091, H26 1.088
C11: C10 1.462, C12 1.205
C12: C11 1.205, C13 1.460
C13: C12 1.460, H27 1.089, H28 1.088, H29 1.090

Double bonds: C1=C2, C8=O9
Triple bond: C11#C12

C5 [C@H]: H21, C6, O7 anticlockwise seen from C4

SMILES: C=CCC[C@H](C)OC(=O)CC#CC